Electron affinities of radicals, computed (gas phase, 298.15 K, from a machine-learned potential, ±0.02 eV)

{"radical": "[NH]CCOC(=O)NCCl", "anion": "[NH-]CCOC(=O)NCCl", "electron_affinity_ev": 1.193}
{"radical": "[CH2]C(=O)CC=NCCc1ccccc1", "anion": "[CH2-]C(=O)CC=NCCc1ccccc1", "electron_affinity_ev": 2.163}
{"radical": "CC(=O)[CH]C=NCCc1ccccc1", "anion": "CC(=O)[CH-]C=NCCc1ccccc1", "electron_affinity_ev": 2.405}
{"radical": "Cc1ccc(C2=CC=C(Br)[N]2)cc1", "anion": "Cc1ccc(-c2ccc(Br)[n-]2)cc1", "electron_affinity_ev": 2.524}
{"radical": "N#CN1CCC([O])C1", "anion": "N#CN1CCC([O-])C1", "electron_affinity_ev": 2.664}
{"radical": "NCCOC(=O)[N]CCl", "anion": "NCCOC(=O)[N-]CCl", "electron_affinity_ev": 3.363}